**Proton affinities (calculated, isolated molecules, 298.15 K, ±0.5 kcal/mol)**

CS(=O)(=O)COC(=O)C(O)C(=O)O:

| ion formed | atom | proton affinity (kcal/mol) |
| --- | --- | --- |
| CS(=O)(=O)COC(=O)C(O)C(O)=[OH+] | O | 196.4 |
| CS(=O)(=O)COC(=O)C([OH2+])C(=O)O | O | 195.0 |
| CS(=O)(=O)COC(=[OH+])C(O)C(=O)O | O | 192.9 |
| CS(=O)(=[OH+])COC(=O)C(O)C(=O)O | O | 191.8 |

CS(=O)(=O)COC(=O)C(O)C(F)(F)F:

| ion formed | atom | proton affinity (kcal/mol) |
| --- | --- | --- |
| CS(=O)(=[OH+])COC(=O)C(O)C(F)(F)F | O | 189.6 |
| CS(=O)(=O)COC(=[OH+])C(O)C(F)(F)F | O | 187.8 |
| CS(=O)(=O)C[OH+]C(=O)C(O)C(F)(F)F | O | 171.2 |

CS(=O)(=O)COC(=O)C(O)C(N)=O:

| ion formed | atom | proton affinity (kcal/mol) |
| --- | --- | --- |
| CS(=O)(=O)COC(=O)C(O)C(N)=[OH+] | O | 211.6 |

CS(=O)(=O)COC(=O)C(O)CN:

| ion formed | atom | proton affinity (kcal/mol) |
| --- | --- | --- |
| CS(=O)(=O)COC(=O)C(O)C[NH3+] | N | 228.3 |

CS(=O)(=O)COC(=O)C(O)CO:

| ion formed | atom | proton affinity (kcal/mol) |
| --- | --- | --- |
| CS(=O)(=O)COC(=O)C(O)C[OH2+] | O | 204.8 |
| CS(=O)(=[OH+])COC(=O)C(O)CO | O | 199.3 |
| CS(=O)(=O)COC(=O)C([OH2+])CO | O | 196.8 |
| CS(=O)(=O)COC(=[OH+])C(O)CO | O | 196.7 |

CS(=O)(=O)COC(=O)C(O)Cc1ccccc1:

| ion formed | atom | proton affinity (kcal/mol) |
| --- | --- | --- |
| CS(=O)(=O)COC(=O)C([OH2+])Cc1ccccc1 | O | 201.3 |
| CS(=O)(=O)COC(=[OH+])C(O)Cc1ccccc1 | O | 200.6 |
| CS(=O)(=[OH+])COC(=O)C(O)Cc1ccccc1 | O | 197.8 |
| CS(=O)(=O)C[OH+]C(=O)C(O)Cc1ccccc1 | O | 184.7 |

CS(=O)(=O)COC(=O)C(O)F:

| ion formed | atom | proton affinity (kcal/mol) |
| --- | --- | --- |
| CS(=O)(=[OH+])COC(=O)C(O)F | O | 189.6 |
| CS(=O)(=O)COC(=[OH+])C(O)F | O | 186.9 |
| CS(=O)(=O)C[OH+]C(=O)C(O)F | O | 170.3 |

CS(=O)(=O)COC(=O)C(O)O:

| ion formed | atom | proton affinity (kcal/mol) |
| --- | --- | --- |
| CS(=O)(=[OH+])COC(=O)C(O)O | O | 196.2 |
| CS(=O)(=O)COC(=O)C(O)[OH2+] | O | 195.9 |
| CS(=O)(=O)COC(=[OH+])C(O)O | O | 192.9 |

CS(=O)(=O)COC(=O)C(O)S:

| ion formed | atom | proton affinity (kcal/mol) |
| --- | --- | --- |
| CS(=O)(=O)COC(=[OH+])C(O)S | O | 193.7 |
| CS(=O)(=O)COC(=O)C([OH2+])S | O | 193.5 |
| CS(=O)(=[OH+])COC(=O)C(O)S | O | 192.1 |
| CS(=O)(=O)COC(=O)C(O)[SH2+] | S | 191.6 |
| CS(=O)(=O)C[OH+]C(=O)C(O)S | O | 176.9 |

CSC(O)C(=O)OCC#N:

| ion formed | atom | proton affinity (kcal/mol) |
| --- | --- | --- |
| C[SH+]C(O)C(=O)OCC#N | S | 193.4 |
| CSC(O)C(=[OH+])OCC#N | O | 190.3 |
| CSC([OH2+])C(=O)OCC#N | O | 186.0 |
| CSC(O)C(=O)OCC#[NH+] | N | 184.7 |
| CSC(O)C(=O)[OH+]CC#N | O | 170.5 |

CSC(O)C(=O)OCC(C)C:

| ion formed | atom | proton affinity (kcal/mol) |
| --- | --- | --- |
| CSC(O)C(=[OH+])OCC(C)C | O | 203.3 |
| C[SH+]C(O)C(=O)OCC(C)C | S | 199.0 |
| CSC(O)C(=O)[OH+]CC(C)C | O | 185.0 |

CSC(O)C(=O)OCC(F)(F)F:

| ion formed | atom | proton affinity (kcal/mol) |
| --- | --- | --- |
| C[SH+]C(O)C(=O)OCC(F)(F)F | S | 194.9 |
| CSC(O)C(=[OH+])OCC(F)(F)F | O | 192.4 |
| CSC([OH2+])C(=O)OCC(F)(F)F | O | 187.2 |
| CSC(O)C(=O)[OH+]CC(F)(F)F | O | 174.5 |